**Calculated conformers (gas phase, atoms numbered as in the SMILES, hydrogens last, from a machine-learned potential, ±0.1 kcal/mol)**

CC(=O)NC/C(O)=C\B(O)O:

{"conformer": "1", "shape": "C1-C2-N4-C5 175°; C2-N4-C5-C6 77°; N4-C5-C6-O7 -67°; C5-C6-O7-H18 7°; C6-C8-B9-O10 -7°; hydrogen bond O7-H···O3 1.79 Å", "energy_above_the_lowest_kcal_per_mol": 0.00}
{"conformer": "2", "shape": "C1-C2-N4-C5 179°; C2-N4-C5-C6 110°; N4-C5-C6-O7 -107°; C5-C6-O7-H18 178°; C6-C8-B9-O10 -9°; hydrogen bond N4-H···O10 2.23 Å", "energy_above_the_lowest_kcal_per_mol": 5.93}
{"conformer": "3", "shape": "C1-C2-N4-C5 -169°; C2-N4-C5-C6 -92°; N4-C5-C6-O7 -11°; C5-C6-O7-H18 6°; C6-C8-B9-O10 -173°", "energy_above_the_lowest_kcal_per_mol": 6.88}
{"conformer": "4", "shape": "C1-C2-N4-C5 179°; C2-N4-C5-C6 -111°; N4-C5-C6-O7 107°; C5-C6-O7-H18 -179°; C6-C8-B9-O10 -171°; hydrogen bond N4-H···O11 2.25 Å", "energy_above_the_lowest_kcal_per_mol": 8.90}

CC(C)c1c(N)nn(C(C)C)c1OC(=O)c1nnsn1:

{"conformer": "1", "shape": "C1-C2-C4-C5 -151°; C4-C5-N6-H28 -48°; N7-N8-C9-C10 -58°; N8-C12-O13-C14 84°; C12-O13-C14-O15 -6°", "energy_above_the_lowest_kcal_per_mol": 0.00}
{"conformer": "2", "shape": "C1-C2-C4-C5 -118°; C4-C5-N6-H28 173°; N7-N8-C9-C10 60°; N8-C12-O13-C14 -80°; C12-O13-C14-O15 5°", "energy_above_the_lowest_kcal_per_mol": 0.23}
{"conformer": "3", "shape": "C1-C2-C4-C5 -60°; C4-C5-N6-H28 50°; N7-N8-C9-C10 54°; N8-C12-O13-C14 -108°; C12-O13-C14-O15 0°", "energy_above_the_lowest_kcal_per_mol": 0.25}
{"conformer": "4", "shape": "C1-C2-C4-C5 -62°; C4-C5-N6-H28 -173°; N7-N8-C9-C10 66°; N8-C12-O13-C14 84°; C12-O13-C14-O15 -4°", "energy_above_the_lowest_kcal_per_mol": 0.25}
{"conformer": "5", "shape": "C1-C2-C4-C5 -58°; C4-C5-N6-H28 -50°; N7-N8-C9-C10 -121°; N8-C12-O13-C14 -114°; C12-O13-C14-O15 -3°", "energy_above_the_lowest_kcal_per_mol": 0.82}

Cc1ccc(C(O)(O)Cc2ccc(F)cc2)cc1:

{"conformer": "1", "shape": "C4-C5-C6-O7 -158°; C5-C6-O7-H24 -174°; C5-C6-O8-H25 -61°; C5-C6-C9-C10 173°; C6-C9-C10-C11 -95°", "energy_above_the_lowest_kcal_per_mol": 0.00}
{"conformer": "2", "shape": "C4-C5-C6-O7 -153°; C5-C6-O7-H24 179°; C5-C6-O8-H25 -53°; C5-C6-C9-C10 -57°; C6-C9-C10-C11 -82°", "energy_above_the_lowest_kcal_per_mol": 0.46}
{"conformer": "3", "shape": "C4-C5-C6-O7 31°; C5-C6-O7-H24 180°; C5-C6-O8-H25 -54°; C5-C6-C9-C10 -58°; C6-C9-C10-C11 98°", "energy_above_the_lowest_kcal_per_mol": 0.48}
{"conformer": "4", "shape": "C4-C5-C6-O7 -37°; C5-C6-O7-H24 -55°; C5-C6-O8-H25 176°; C5-C6-C9-C10 57°; C6-C9-C10-C11 85°", "energy_above_the_lowest_kcal_per_mol": 0.81}

COc1ccc(-c2cc([C@H]3CO3)on2)cc1:

{"conformer": "1", "shape": "C1-O2-C3-C4 0°; C5-C6-C7-C8 4°; C8-C9-C10-C11 -61°", "energy_above_the_lowest_kcal_per_mol": 0.00}
{"conformer": "2", "shape": "C1-O2-C3-C4 1°; C5-C6-C7-C8 173°; C8-C9-C10-C11 -62°", "energy_above_the_lowest_kcal_per_mol": 0.03}